# Acidities, calculated (gas phase, 298.15 K, ±0.5 kcal/mol)

## CC(C)(C)CN=CCC#N

ion formed: atom | deprotonation enthalpy (kcal/mol)
CC(C)(C)CN=C[CH-]C#N: C | 341.9

## CC(C)(C)CN=CCC(N)=O

CC(C)(C)CN=C[CH-]C(N)=O: C | 347.8
CC(C)(C)CN=CCC([NH-])=O: N | 356.7